**Geometry and vibrations (calculated, isolated molecules, Å, at the energy minimum)**

C=C[C@H]([SiH3])N/C=C\[Si](C)(C)C, C8H19NSi2:

30
C=C[C@H]([SiH3])N/C=C\[Si](C)(C)C
H -0.824 -0.795 2.372
N -1.023 -0.829 0.321
H -0.411 3.252 -1.646
H 2.567 3.013 1.433
H 1.935 -3.494 0.255
H 2.096 4.032 0.073
H -1.955 -2.461 1.178
C -0.139 -3.166 0.332
H 1.104 3.992 1.530
C -1.329 -2.249 0.304
C 0.160 0.903 1.562
C 1.808 1.008 -1.038
C -0.741 2.647 -0.800
H -2.586 -4.029 -1.408
C 1.715 3.383 0.862
C 1.132 -2.772 0.246
H -1.741 -1.993 -2.384
H -3.738 -1.942 -1.028
H 1.285 0.185 -1.531
H -1.377 1.849 -1.187
Si 0.721 1.970 0.153
H 2.671 0.586 -0.522
H 0.389 1.224 2.572
H -1.361 3.274 -0.158
H -0.366 -4.225 0.408
H 1.399 -1.727 0.185
H 2.177 1.669 -1.824
Si -2.419 -2.577 -1.208
C -0.540 -0.245 1.481
H -0.611 -0.483 -0.532

Harmonic vibrations (cm^-1): 28, 44, 62, 82, 106, 131, 149, 159, 165, 172, 174, 202, 208, 216, 230, 262, 297, 334, 404, 505, 531, 577, 603, 610, 650, 675, 690, 693, 699, 715, 725, 770, 789, 839, 859, 862, 878, 933, 937, 949, 961, 964, 980, 1021, 1027, 1097, 1160, 1199, 1271, 1287, 1289, 1296, 1319, 1328, 1398, 1450, 1457, 1459, 1461, 1466, 1470, 1476, 1491, 1653, 1682, 2244, 2256, 2267, 3013, 3020, 3022, 3027, 3095, 3103, 3107, 3109, 3111, 3112, 3136, 3141, 3157, 3158, 3247, 3570
Zero-point energy: 649 kJ/mol
Entropy at 298.15 K (vibrations below 60 cm^-1 counted as 60): 543.2 J/(mol K)
Rotational constants (GHz): 1.341, 0.405, 0.372

C=C[C@H]([SiH3])N/C=C\c1ccc(C#N)cc1, C12H14N2Si:

29
C=C[C@H]([SiH3])N/C=C\c1ccc(C#N)cc1
C 2.123 2.910 2.123
C -0.295 0.483 -1.384
H 2.156 3.225 0.012
H -2.628 -2.067 -4.472
N -0.573 -0.717 -0.754
C 1.968 2.442 4.526
C 1.687 2.694 0.829
H 0.249 -2.084 -2.167
H -0.002 -3.360 0.648
C -0.670 -1.914 -1.591
Si -0.953 -3.422 -0.484
H 2.928 3.602 2.324
C -1.754 -2.116 -3.840
H -0.825 -2.433 -4.295
H -2.757 -1.478 -2.108
C 0.042 1.132 1.625
H -0.558 0.491 -2.434
H -0.013 0.837 3.750
H -0.061 -0.856 0.105
H 0.410 2.422 -1.515
H -0.723 -4.645 -1.272
C 0.470 1.343 2.928
C 0.651 1.790 0.546
C 0.236 1.596 -0.840
N 2.331 2.616 5.613
H -0.808 0.488 1.452
C -1.819 -1.805 -2.545
C 1.520 2.226 3.183
H -2.332 -3.399 0.036

Harmonic vibrations (cm^-1): 25, 31, 54, 76, 92, 114, 127, 150, 171, 219, 232, 270, 291, 331, 392, 411, 416, 492, 519, 548, 557, 580, 616, 627, 648, 667, 694, 724, 756, 778, 832, 843, 862, 876, 933, 935, 938, 957, 962, 969, 981, 999, 1022, 1037, 1078, 1133, 1146, 1160, 1198, 1224, 1225, 1234, 1297, 1305, 1319, 1326, 1344, 1428, 1435, 1457, 1496, 1550, 1596, 1654, 1682, 1692, 2237, 2265, 2275, 2276, 2969, 3144, 3154, 3175, 3185, 3192, 3194, 3208, 3209, 3241, 3557
Zero-point energy: 592 kJ/mol
Entropy at 298.15 K (vibrations below 60 cm^-1 counted as 60): 528.3 J/(mol K)
Rotational constants (GHz): 1.221, 0.206, 0.181

C=C[C@H]([SiH3])N/C=C/c1ccco1, C9H13NOSi:

25
C=C[C@H]([SiH3])N/C=C/c1ccco1
C -1.536 4.168 1.059
C -0.659 -0.014 -0.742
N -0.304 -1.339 -0.908
H -1.053 -4.354 0.020
H -0.184 -1.630 -1.862
C -0.875 2.982 1.512
H -1.164 0.417 -1.597
H 0.604 -4.099 -1.714
C 0.483 -2.047 0.078
H 3.624 -0.655 -0.577
C 1.932 -1.651 0.171
H 1.287 -4.658 0.533
Si 0.317 -3.898 -0.278
H -1.667 5.093 1.593
H 0.048 0.330 1.224
H 0.012 -1.886 1.055
H 2.061 -0.420 -1.536
H -0.397 2.819 2.462
C 2.574 -0.873 -0.698
C -0.963 2.077 0.497
H 2.473 -2.074 1.011
C -0.482 0.723 0.368
O -1.636 2.627 -0.554
C -1.975 3.898 -0.192
H -2.517 4.465 -0.925

Harmonic vibrations (cm^-1): 42, 43, 78, 95, 110, 151, 164, 195, 223, 270, 303, 367, 408, 436, 517, 548, 594, 603, 647, 668, 683, 730, 782, 797, 822, 864, 868, 898, 928, 931, 942, 948, 956, 959, 964, 1006, 1017, 1028, 1100, 1115, 1170, 1184, 1217, 1254, 1292, 1307, 1319, 1336, 1349, 1424, 1446, 1525, 1545, 1614, 1684, 1717, 2244, 2261, 2267, 3013, 3143, 3156, 3190, 3199, 3245, 3256, 3267, 3293, 3621
Zero-point energy: 516 kJ/mol
Entropy at 298.15 K (vibrations below 60 cm^-1 counted as 60): 477.1 J/(mol K)
Rotational constants (GHz): 2.165, 0.319, 0.304

C=C/C=C/N[C@H](C=C)C(=O)O, C8H11NO2:

22
C=C/C=C/N[C@H](C=C)C(=O)O
H 3.047 -3.739 -1.334
H -0.821 1.014 -1.946
H 0.239 -1.430 -0.264
H -0.635 -0.109 1.392
C 1.388 0.343 -0.182
C 2.305 -1.832 -0.809
N 0.420 1.246 0.202
H -2.805 0.058 0.188
O -2.443 1.482 2.348
H 3.268 -1.353 -0.954
O -0.757 2.904 1.947
H -2.538 0.366 -2.218
C 2.198 -3.151 -1.023
C -1.889 0.457 -0.226
H 0.741 2.120 0.584
C -1.307 1.855 1.740
H -2.692 2.207 2.936
C -1.742 0.624 -1.536
C -0.810 0.789 0.781
C 1.215 -0.977 -0.389
H 2.360 0.790 -0.350
H 1.255 -3.664 -0.886

Harmonic vibrations (cm^-1): 50, 64, 88, 103, 125, 174, 220, 225, 282, 306, 378, 431, 480, 513, 560, 574, 603, 659, 666, 697, 746, 837, 889, 932, 946, 958, 968, 976, 1016, 1022, 1035, 1129, 1187, 1208, 1256, 1281, 1304, 1317, 1319, 1346, 1354, 1402, 1438, 1464, 1526, 1655, 1692, 1708, 1819, 2963, 3141, 3149, 3158, 3168, 3176, 3185, 3243, 3254, 3610, 3772
Zero-point energy: 471 kJ/mol
Entropy at 298.15 K (vibrations below 60 cm^-1 counted as 60): 449.3 J/(mol K)
Rotational constants (GHz): 2.077, 0.531, 0.490